Bond lengths and angles (calculated, isolated molecules, atoms numbered as in the SMILES, hydrogens last):

C=CCO/C=C/C

| bond | length (Å) |
| --- | --- |
| C1=C2 | 1.330 |
| C2-C3 | 1.492 |
| C3-O4 | 1.410 |
| O4-C5 | 1.357 |
| C5=C6 | 1.335 |
| C6-C7 | 1.498 |

| angle | value (degrees) |
| --- | --- |
| C1-C2-C3 | 125.1 |
| C2-C3-O4 | 110.0 |
| C3-O4-C5 | 115.8 |
| O4-C5-C6 | 128.1 |
| C5-C6-C7 | 121.8 |

C=CCO/C=C/C(F)F

| bond | length (Å) |
| --- | --- |
| C1=C2 | 1.329 |
| C2-C3 | 1.498 |
| C3-O4 | 1.421 |
| O4-C5 | 1.345 |
| C5=C6 | 1.335 |
| C6-C7 | 1.477 |
| C7-F8 | 1.365 |
| C7-F9 | 1.365 |

| angle | value (degrees) |
| --- | --- |
| C1-C2-C3 | 125.1 |
| C2-C3-O4 | 114.0 |
| C3-O4-C5 | 117.3 |
| O4-C5-C6 | 128.3 |
| C5-C6-C7 | 119.2 |
| C6-C7-F8 | 110.9 |
| C6-C7-F9 | 110.8 |
| F8-C7-F9 | 105.7 |

C=CCO/C=C/CC

| bond | length (Å) |
| --- | --- |
| C1=C2 | 1.330 |
| C2-C3 | 1.492 |
| C3-O4 | 1.411 |
| O4-C5 | 1.357 |
| C5=C6 | 1.335 |
| C6-C7 | 1.499 |
| C7-C8 | 1.526 |

| angle | value (degrees) |
| --- | --- |
| C1-C2-C3 | 125.1 |
| C2-C3-O4 | 110.0 |
| C3-O4-C5 | 115.8 |
| O4-C5-C6 | 128.1 |
| C5-C6-C7 | 122.1 |
| C6-C7-C8 | 112.3 |

C=CCO/C=C\CC

| bond | length (Å) |
| --- | --- |
| C1=C2 | 1.330 |
| C2-C3 | 1.498 |
| C3-O4 | 1.414 |
| O4-C5 | 1.366 |
| C5=C6 | 1.332 |
| C6-C7 | 1.496 |
| C7-C8 | 1.527 |

| angle | value (degrees) |
| --- | --- |
| C1-C2-C3 | 124.5 |
| C2-C3-O4 | 113.5 |
| C3-O4-C5 | 114.4 |
| O4-C5-C6 | 122.3 |
| C5-C6-C7 | 125.1 |
| C6-C7-C8 | 111.7 |

C=CCO/C=C/CC(C)=O

| bond | length (Å) |
| --- | --- |
| C1=C2 | 1.330 |
| C2-C3 | 1.492 |
| C3-O4 | 1.413 |
| O4-C5 | 1.354 |
| C5=C6 | 1.335 |
| C6-C7 | 1.493 |
| C7-C8 | 1.519 |
| C8-C9 | 1.507 |
| C8=O10 | 1.210 |

| angle | value (degrees) |
| --- | --- |
| C1-C2-C3 | 125.1 |
| C2-C3-O4 | 109.8 |
| C3-O4-C5 | 115.8 |
| O4-C5-C6 | 127.9 |
| C5-C6-C7 | 121.2 |
| C6-C7-C8 | 113.3 |
| C7-C8-C9 | 116.0 |
| C7-C8-O10 | 122.0 |
| C9-C8-O10 | 122.0 |

C=CCO/C=C/N

| bond | length (Å) |
| --- | --- |
| C1=C2 | 1.330 |
| C2-C3 | 1.493 |
| C3-O4 | 1.408 |
| O4-C5 | 1.364 |
| C5=C6 | 1.337 |
| C6-N7 | 1.415 |

| angle | value (degrees) |
| --- | --- |
| C1-C2-C3 | 124.9 |
| C2-C3-O4 | 109.9 |
| C3-O4-C5 | 115.7 |
| O4-C5-C6 | 127.5 |
| C5-C6-N7 | 123.2 |